Computed enthalpies of isomers (gas phase, 298.15 K, ±0.3 kcal/mol)

C16H29BrN2O2

| isomer | ΔH relative to the lowest isomer listed (kcal/mol) |
| --- | --- |
| C=C[C@@H]1CC[C@@H](CO[C@@]2(Br)CC[C@@H](CCO)N2)C[C@H](C)N1 | 0.0 |
| C=C[C@@H]1CC[C@@H](CO[C@@]2(Br)CC[C@@H](CCO)N2)C[C@@H](C)N1 | 0.3 |
| C=C[C@@H]1CC[C@@H](CO[C@@]2(Br)CC[C@H](CCO)N2)C[C@@H](C)N1 | 0.3 |
| C=C[C@@H]1CC[C@@H](CO[C@@]2(Br)CC[C@H](CCO)N2)C[C@H](C)N1 | 0.4 |

C6H9N3

| isomer | ΔH relative to the lowest isomer listed (kcal/mol) |
| --- | --- |
| Cc1cnc(CN)nc1 | 0.0 |
| c1nc2c([nH]1)CCNC2 | 2.2 |
| c1nc2c([nH]1)CNCC2 | 2.5 |
| C=Cc1c[nH]c(CN)n1 | 7.1 |
| N#CCC[C@@H](C#N)CN | 8.1 |
| Nc1nc(C2CC2)c[nH]1 | 13.4 |
| CN(C)c1cncnc1 | 14.5 |
| CNNc1ccccn1 | 22.0 |
| Cc1nnccc1CN | 22.8 |
| NCCc1cccnn1 | 24.4 |
| C=Cc1c(N)cnn1C | 25.0 |
| C=CNNc1cc[nH]c1 | 44.6 |

C12H14NO4P

| isomer | ΔH relative to the lowest isomer listed (kcal/mol) |
| --- | --- |
| CP(C)CC(=O)/C=C(\O)c1ccc([N+](=O)[O-])cc1 | 0.0 |
| CP(C)CC(=O)/C=C(/O)c1ccc([N+](=O)[O-])cc1 | 13.8 |